# Computed bond lengths and angles (gas phase, atoms numbered as in the SMILES, hydrogens last)

## Fc1ccc(-c2ccc(C3CC3)s2)cc1

{"bond": "F1-C2", "length_angstrom": 1.343}
{"bond": "C2:C3", "length_angstrom": 1.383}
{"bond": "C3:C4", "length_angstrom": 1.388}
{"bond": "C4:C5", "length_angstrom": 1.399}
{"bond": "C5-C6", "length_angstrom": 1.465}
{"bond": "C6:C7", "length_angstrom": 1.370}
{"bond": "C7:C8", "length_angstrom": 1.421}
{"bond": "C8:C9", "length_angstrom": 1.367}
{"bond": "C9-C10", "length_angstrom": 1.477}
{"bond": "C10-C11", "length_angstrom": 1.508}
{"bond": "C11-C12", "length_angstrom": 1.501}
{"bond": "C9:S13", "length_angstrom": 1.725}
{"bond": "C5:C14", "length_angstrom": 1.398}
{"bond": "C14:C15", "length_angstrom": 1.389}
{"bond": "C15:C2", "length_angstrom": 1.382}
{"bond": "S13:C6", "length_angstrom": 1.726}
{"bond": "C12-C10", "length_angstrom": 1.503}

{"angle": "F1-C2-C3", "value_degrees": 118.9}
{"angle": "F1-C2-C15", "value_degrees": 119.0}
{"angle": "C3-C2-C15", "value_degrees": 122.2}
{"angle": "C2-C3-C4", "value_degrees": 118.6}
{"angle": "C3-C4-C5", "value_degrees": 121.0}
{"angle": "C4-C5-C6", "value_degrees": 120.2}
{"angle": "C4-C5-C14", "value_degrees": 118.6}
{"angle": "C6-C5-C14", "value_degrees": 121.2}
{"angle": "C5-C6-C7", "value_degrees": 128.3}
{"angle": "C5-C6-S13", "value_degrees": 121.3}
{"angle": "C7-C6-S13", "value_degrees": 110.4}
{"angle": "C6-C7-C8", "value_degrees": 113.1}
{"angle": "C7-C8-C9", "value_degrees": 113.3}
{"angle": "C8-C9-C10", "value_degrees": 128.9}

## Fc1ccc(-c2ccc(C3CCC3)s2)cc1

{"bond": "F1-C2", "length_angstrom": 1.343}
{"bond": "C2:C3", "length_angstrom": 1.382}
{"bond": "C3:C4", "length_angstrom": 1.389}
{"bond": "C4:C5", "length_angstrom": 1.398}
{"bond": "C5-C6", "length_angstrom": 1.465}
{"bond": "C6:C7", "length_angstrom": 1.370}
{"bond": "C7:C8", "length_angstrom": 1.420}
{"bond": "C8:C9", "length_angstrom": 1.368}
{"bond": "C9-C10", "length_angstrom": 1.485}
{"bond": "C10-C11", "length_angstrom": 1.550}
{"bond": "C11-C12", "length_angstrom": 1.544}
{"bond": "C12-C13", "length_angstrom": 1.543}
{"bond": "C9:S14", "length_angstrom": 1.726}
{"bond": "C5:C15", "length_angstrom": 1.399}
{"bond": "C15:C16", "length_angstrom": 1.388}
{"bond": "C16:C2", "length_angstrom": 1.383}
{"bond": "S14:C6", "length_angstrom": 1.727}
{"bond": "C13-C10", "length_angstrom": 1.552}

{"angle": "F1-C2-C3", "value_degrees": 119.0}
{"angle": "F1-C2-C16", "value_degrees": 118.9}
{"angle": "C3-C2-C16", "value_degrees": 122.1}
{"angle": "C2-C3-C4", "value_degrees": 118.6}
{"angle": "C3-C4-C5", "value_degrees": 121.1}
{"angle": "C4-C5-C6", "value_degrees": 121.4}
{"angle": "C4-C5-C15", "value_degrees": 118.5}
{"angle": "C6-C5-C15", "value_degrees": 120.0}
{"angle": "C5-C6-C7", "value_degrees": 128.3}
{"angle": "C5-C6-S14", "value_degrees": 121.3}
{"angle": "C7-C6-S14", "value_degrees": 110.4}
{"angle": "C6-C7-C8", "value_degrees": 113.0}
{"angle": "C7-C8-C9", "value_degrees": 113.4}
{"angle": "C8-C9-C10", "value_degrees": 128.2}

## Fc1ccc(-c2ccc([SiH3])s2)cc1

{"bond": "F1-C2", "length_angstrom": 1.342}
{"bond": "C2:C3", "length_angstrom": 1.383}
{"bond": "C3:C4", "length_angstrom": 1.388}
{"bond": "C4:C5", "length_angstrom": 1.398}
{"bond": "C5-C6", "length_angstrom": 1.466}
{"bond": "C6:C7", "length_angstrom": 1.373}
{"bond": "C7:C8", "length_angstrom": 1.417}
{"bond": "C8:C9", "length_angstrom": 1.376}
{"bond": "C9-Si10", "length_angstrom": 1.851}
{"bond": "C9:S11", "length_angstrom": 1.719}
{"bond": "C5:C12", "length_angstrom": 1.398}
{"bond": "C12:C13", "length_angstrom": 1.389}
{"bond": "C13:C2", "length_angstrom": 1.382}
{"bond": "S11:C6", "length_angstrom": 1.722}

{"angle": "F1-C2-C3", "value_degrees": 118.9}
{"angle": "F1-C2-C13", "value_degrees": 118.9}
{"angle": "C3-C2-C13", "value_degrees": 122.2}
{"angle": "C2-C3-C4", "value_degrees": 118.6}
{"angle": "C3-C4-C5", "value_degrees": 121.0}
{"angle": "C4-C5-C6", "value_degrees": 120.2}
{"angle": "C4-C5-C12", "value_degrees": 118.7}
{"angle": "C6-C5-C12", "value_degrees": 121.2}
{"angle": "C5-C6-C7", "value_degrees": 128.2}
{"angle": "C5-C6-S11", "value_degrees": 121.5}
{"angle": "C7-C6-S11", "value_degrees": 110.3}
{"angle": "C6-C7-C8", "value_degrees": 112.9}
{"angle": "C7-C8-C9", "value_degrees": 113.8}
{"angle": "C8-C9-Si10", "value_degrees": 126.8}

## Fc1ccc(-c2ccco2)s1

{"bond": "F1-C2", "length_angstrom": 1.329}
{"bond": "C2:C3", "length_angstrom": 1.355}
{"bond": "C3:C4", "length_angstrom": 1.425}
{"bond": "C4:C5", "length_angstrom": 1.368}
{"bond": "C5-C6", "length_angstrom": 1.443}
{"bond": "C6:C7", "length_angstrom": 1.362}
{"bond": "C7:C8", "length_angstrom": 1.430}
{"bond": "C8:C9", "length_angstrom": 1.354}
{"bond": "C9:O10", "length_angstrom": 1.362}
{"bond": "C5:S11", "length_angstrom": 1.731}
{"bond": "S11:C2", "length_angstrom": 1.722}
{"bond": "O10:C6", "length_angstrom": 1.361}

{"angle": "F1-C2-C3", "value_degrees": 126.9}
{"angle": "F1-C2-S11", "value_degrees": 118.9}
{"angle": "C3-C2-S11", "value_degrees": 114.2}
{"angle": "C2-C3-C4", "value_degrees": 110.6}
{"angle": "C3-C4-C5", "value_degrees": 113.4}
{"angle": "C4-C5-C6", "value_degrees": 128.1}
{"angle": "C4-C5-S11", "value_degrees": 111.7}
{"angle": "C6-C5-S11", "value_degrees": 120.2}
{"angle": "C5-C6-C7", "value_degrees": 133.4}
{"angle": "C5-C6-O10", "value_degrees": 116.4}
{"angle": "C7-C6-O10", "value_degrees": 110.2}
{"angle": "C6-C7-C8", "value_degrees": 106.2}
{"angle": "C7-C8-C9", "value_degrees": 106.1}
{"angle": "C8-C9-O10", "value_degrees": 110.7}

## Fc1ccc([SiH3])s1

{"bond": "F1-C2", "length_angstrom": 1.328}
{"bond": "C2:C3", "length_angstrom": 1.358}
{"bond": "C3:C4", "length_angstrom": 1.422}
{"bond": "C4:C5", "length_angstrom": 1.374}
{"bond": "C5-Si6", "length_angstrom": 1.851}
{"bond": "C5:S7", "length_angstrom": 1.728}
{"bond": "S7:C2", "length_angstrom": 1.716}

{"angle": "F1-C2-C3", "value_degrees": 126.6}
{"angle": "F1-C2-S7", "value_degrees": 119.6}
{"angle": "C3-C2-S7", "value_degrees": 113.8}
{"angle": "C2-C3-C4", "value_degrees": 110.2}
{"angle": "C3-C4-C5", "value_degrees": 114.5}
{"angle": "C4-C5-Si6", "value_degrees": 126.5}
{"angle": "C4-C5-S7", "value_degrees": 110.2}
{"angle": "Si6-C5-S7", "value_degrees": 123.3}
{"angle": "C5-S7-C2", "value_degrees": 91.3}

## N#CCc1ccc(Br)s1

{"bond": "N1#C2", "length_angstrom": 1.156}
{"bond": "C2-C3", "length_angstrom": 1.467}
{"bond": "C3-C4", "length_angstrom": 1.501}
{"bond": "C4:C5", "length_angstrom": 1.365}
{"bond": "C5:C6", "length_angstrom": 1.424}
{"bond": "C6:C7", "length_angstrom": 1.362}
{"bond": "C7-Br8", "length_angstrom": 1.865}
{"bond": "C7:S9", "length_angstrom": 1.716}
{"bond": "S9:C4", "length_angstrom": 1.723}

{"angle": "N1-C2-C3", "value_degrees": 179.3}
{"angle": "C2-C3-C4", "value_degrees": 112.9}
{"angle": "C3-C4-C5", "value_degrees": 127.0}
{"angle": "C3-C4-S9", "value_degrees": 121.6}
{"angle": "C5-C4-S9", "value_degrees": 111.4}
{"angle": "C4-C5-C6", "value_degrees": 113.2}
{"angle": "C5-C6-C7", "value_degrees": 111.4}
{"angle": "C6-C7-Br8", "value_degrees": 127.0}
{"angle": "C6-C7-S9", "value_degrees": 112.8}
{"angle": "Br8-C7-S9", "value_degrees": 120.2}
{"angle": "C7-S9-C4", "value_degrees": 91.2}